**Proton affinities, computed (isolated molecules, 298.15 K, from a machine-learned potential, ±0.02 eV)**

**CC(C)c1ncccn1**

| ion formed | atom | proton affinity (eV) |
| --- | --- | --- |
| CC(C)c1nccc[nH+]1 | N | 9.518 |

**CCc1ccnc(B(O)O)n1**

| ion formed | atom | proton affinity (eV) |
| --- | --- | --- |
| CCc1ccnc(B(O)O)[nH+]1 | N | 9.752 |
| CCc1cc[nH+]c(B(O)O)n1 | N | 9.743 |

**CCc1ccnc(Br)n1**

| ion formed | atom | proton affinity (eV) |
| --- | --- | --- |
| CCc1cc[nH+]c(Br)n1 | N | 9.301 |
| CCc1ccnc(Br)[nH+]1 | N | 9.292 |

**CCc1ccnc(C(=O)O)n1**

| ion formed | atom | proton affinity (eV) |
| --- | --- | --- |
| CCc1ccnc(C(=O)O)[nH+]1 | N | 9.432 |
| CCc1cc[nH+]c(C(=O)O)n1 | N | 9.426 |
| CCc1ccnc(C(O)=[OH+])n1 | O | 8.953 |

**CCc1ccnc(C(C)=O)n1**

| ion formed | atom | proton affinity (eV) |
| --- | --- | --- |
| CCc1ccnc(C(C)=O)[nH+]1 | N | 9.712 |
| CCc1cc[nH+]c(C(C)=O)n1 | N | 9.694 |
| CCc1ccnc(C(C)=[OH+])n1 | O | 9.163 |

**CCc1ccnc(OC)n1**

| ion formed | atom | proton affinity (eV) |
| --- | --- | --- |
| CCc1cc[nH+]c(OC)n1 | N | 9.746 |
| CCc1ccnc(OC)[nH+]1 | N | 9.744 |
| CCc1ccnc([OH+]C)n1 | O | 8.215 |

**CCc1ccnc([Si](C)(C)C)n1**

| ion formed | atom | proton affinity (eV) |
| --- | --- | --- |
| CCc1cc[nH+]c([Si](C)(C)C)n1 | N | 9.945 |
| CCc1ccnc([Si](C)(C)C)[nH+]1 | N | 9.942 |

**CCc1ccncn1**

| ion formed | atom | proton affinity (eV) |
| --- | --- | --- |
| CCc1cc[nH+]cn1 | N | 9.453 |
| CCc1ccnc[nH+]1 | N | 9.445 |

**CCc1nccc(-c2ccccc2)n1**

| ion formed | atom | proton affinity (eV) |
| --- | --- | --- |
| CCc1nc(-c2ccccc2)cc[nH+]1 | N | 9.834 |
| CCc1nccc(-c2ccccc2)[nH+]1 | N | 9.787 |

**CCc1nccc(C(=O)OC)n1**

| ion formed | atom | proton affinity (eV) |
| --- | --- | --- |
| CCc1nccc(C(=O)OC)[nH+]1 | N | 9.653 |
| CCc1nc(C(=O)OC)cc[nH+]1 | N | 9.442 |
| CCc1nccc(C(=[OH+])OC)n1 | O | 8.967 |

**CCc1nccc(C(C)C)n1**

| ion formed | atom | proton affinity (eV) |
| --- | --- | --- |
| CCc1nccc(C(C)C)[nH+]1 | N | 9.746 |
| CCc1nc(C(C)C)cc[nH+]1 | N | 9.738 |

**CCc1nccc(N(C)C)n1**

| ion formed | atom | proton affinity (eV) |
| --- | --- | --- |
| CCc1nc(N(C)C)cc[nH+]1 | N | 10.336 |
| CCc1nccc(N(C)C)[nH+]1 | N | 9.955 |
| CCc1nccc([NH+](C)C)n1 | N | 9.356 |